Calculated forces (±0.009 eV/Å), one bond to hydrogen stretched or pressed. Atoms in the order of the SMILES, hydrogens last

| molecule | bond | relaxed length (Å) | length (Å) | force on H, away from its neighbour (eV/Å) | energy above the relaxed shape (eV) |
| --- | --- | --- | --- | --- | --- |
| C=NC(=O)CC(C)(C)C | C7–H16 | 1.090 | 1.003 | 3.704 | 0.148 |
| C=CO[C@H](/C=C\COC)OC | C9–H20 | 1.093 | 1.006 | 3.602 | 0.144 |